Conformers (computed, isolated molecules, atoms numbered as in the SMILES, hydrogens last, from a machine-learned potential, ±0.1 kcal/mol)

**OB(O)[C@@H]1CCC[C@](Cl)(C(F)F)N1**

{"conformer": "1", "shape": "H14-O1-B2-O3 177°; O1-B2-O3-H15 -1°; O1-B2-C4-C5 100°; C7-C8-C10-F11 61°; B2 on C4 equatorial; Cl9 on C8 axial; C10 on C8 equatorial", "energy_above_the_lowest_kcal_per_mol": 0.00}
{"conformer": "2", "shape": "H14-O1-B2-O3 0°; O1-B2-O3-H15 -178°; O1-B2-C4-C5 153°; C7-C8-C10-F11 -64°; B2 on C4 equatorial; Cl9 on C8 axial; C10 on C8 equatorial", "energy_above_the_lowest_kcal_per_mol": 2.06}
{"conformer": "3", "shape": "H14-O1-B2-O3 1°; O1-B2-O3-H15 1°; O1-B2-C4-C5 146°; C7-C8-C10-F11 -55°; B2 on C4 equatorial; Cl9 on C8 axial; C10 on C8 equatorial", "energy_above_the_lowest_kcal_per_mol": 3.24}
{"conformer": "4", "shape": "H14-O1-B2-O3 0°; O1-B2-O3-H15 2°; O1-B2-C4-C5 146°; C7-C8-C10-F11 180°; B2 on C4 equatorial; Cl9 on C8 axial; C10 on C8 equatorial", "energy_above_the_lowest_kcal_per_mol": 3.48}

**OB(O)[C@@H]1CCC[C@@H](S)CC[C@@H]1Cl**

{"conformer": "1", "shape": "H14-O1-B2-O3 1°; O1-B2-O3-H15 179°; O1-B2-C4-C5 -3°; C7-C8-S9-H24 -174°", "energy_above_the_lowest_kcal_per_mol": 0.00}
{"conformer": "2", "shape": "H14-O1-B2-O3 -179°; O1-B2-O3-H15 2°; O1-B2-C4-C5 174°; C7-C8-S9-H24 173°", "energy_above_the_lowest_kcal_per_mol": 0.89}
{"conformer": "3", "shape": "H14-O1-B2-O3 -4°; O1-B2-O3-H15 175°; O1-B2-C4-C5 54°; C7-C8-S9-H24 -55°", "energy_above_the_lowest_kcal_per_mol": 1.51}
{"conformer": "4", "shape": "H14-O1-B2-O3 -3°; O1-B2-O3-H15 174°; O1-B2-C4-C5 49°; C7-C8-S9-H24 -171°", "energy_above_the_lowest_kcal_per_mol": 2.61}
{"conformer": "5", "shape": "H14-O1-B2-O3 -4°; O1-B2-O3-H15 -1°; O1-B2-C4-C5 115°; C7-C8-S9-H24 -57°", "energy_above_the_lowest_kcal_per_mol": 3.97}

**OB(O)[C@@H]1CCC[C@@H](S)CC[C@H]1Cl**

{"conformer": "1", "shape": "H14-O1-B2-O3 -2°; O1-B2-O3-H15 177°; O1-B2-C4-C5 72°; C7-C8-S9-H24 171°", "energy_above_the_lowest_kcal_per_mol": 0.00}
{"conformer": "2", "shape": "H14-O1-B2-O3 -2°; O1-B2-O3-H15 176°; O1-B2-C4-C5 71°; C7-C8-S9-H24 74°", "energy_above_the_lowest_kcal_per_mol": 0.26}
{"conformer": "3", "shape": "H14-O1-B2-O3 0°; O1-B2-O3-H15 -2°; O1-B2-C4-C5 -92°; C7-C8-S9-H24 -60°", "energy_above_the_lowest_kcal_per_mol": 2.60}
{"conformer": "4", "shape": "H14-O1-B2-O3 -3°; O1-B2-O3-H15 0°; O1-B2-C4-C5 86°; C7-C8-S9-H24 176°", "energy_above_the_lowest_kcal_per_mol": 3.12}

**OB(O)[C@@H]1CCC[C@H](S)CC[C@@H]1Cl**

{"conformer": "1", "shape": "H14-O1-B2-O3 4°; O1-B2-O3-H15 -175°; O1-B2-C4-C5 -166°; C7-C8-S9-H24 -175°", "energy_above_the_lowest_kcal_per_mol": 0.00}
{"conformer": "2", "shape": "H14-O1-B2-O3 -3°; O1-B2-O3-H15 174°; O1-B2-C4-C5 62°; C7-C8-S9-H24 55°", "energy_above_the_lowest_kcal_per_mol": 2.84}
{"conformer": "3", "shape": "H14-O1-B2-O3 -173°; O1-B2-O3-H15 -176°; O1-B2-C4-C5 21°; C7-C8-S9-H24 -64°", "energy_above_the_lowest_kcal_per_mol": 3.90}
{"conformer": "4", "shape": "H14-O1-B2-O3 -5°; O1-B2-O3-H15 0°; O1-B2-C4-C5 88°; C7-C8-S9-H24 -64°", "energy_above_the_lowest_kcal_per_mol": 5.20}
{"conformer": "5", "shape": "H14-O1-B2-O3 -4°; O1-B2-O3-H15 1°; O1-B2-C4-C5 70°; C7-C8-S9-H24 -67°", "energy_above_the_lowest_kcal_per_mol": 5.80}